Calculated tautomers (gas phase, 298.15 K, ±1.4 to 3 kJ/mol)

| tautomer A | tautomer B | ΔH (A to B) (kJ/mol) | ΔG (A to B) (kJ/mol) |
| --- | --- | --- | --- |
| CN(C)c1cc(S)ccc1C(F)(F)F | CN(C)C1=C(C(F)(F)F)C=CC(=S)C1 | 89 | 91 |
| NC(=O)c1cc[nH]c1 | N=C(O)c1cc[nH]c1 | 45 | 47 |
| NC(=O)c1cc[nH]c1 | NC(=O)C1C=CN=C1 | 85 | 84 |
| NC(=O)c1cc[nH]c1 | N=C(O)C1C=CN=C1 | 136 | 137 |
| CC(C)CCN=O | CC(C)CC=NO | -67 | -67 |
| O=[N+]([O-])CS(=O)(=O)NCCc1ccccc1 | O=S(=O)(C=[N+]([O-])O)NCCc1ccccc1 | 60 | 57 |